Isomers, calculated (isolated molecules, 298.15 K):

**C7H13NO3 (±2 kJ/mol)**

isomer	ΔH relative to the lowest isomer listed (kJ/mol)
COC(=O)C[C@H](C)CC(N)=O	0
CC/C=N/OC(=O)CCCO	243
CO/C=N/OC(=O)CC(C)C	255
CC/C=N/OC(=O)CCOC	288

**C10H21N3OS2 (±1.1 kJ/mol)**

isomer	ΔH relative to the lowest isomer listed (kJ/mol)
CS[C@H]1C[C@H](S)CCC[C@H](NNC(C)=O)N1	0
CS[C@H]1C[C@@H](S)CCC[C@H](NNC(C)=O)N1	3
CS[C@H]1C[C@H](S)CCC[C@@H](NNC(C)=O)N1	8
CS[C@H]1C[C@@H](S)CCC[C@@H](NNC(C)=O)N1	16

**C3H7ClN2O (±1.4 kJ/mol)**

isomer	ΔH relative to the lowest isomer listed (kJ/mol)
NC(=O)C[C@H](N)Cl	0
CNC(=O)NCCl	24
CNC(=O)[C@H](N)Cl	38
NC(=O)CNCCl	38
NCNC(=O)CCl	43
NCC(=O)NCCl	45
NCN(C=O)CCl	74
N=C(CCl)OCN	98
NCC/C(Cl)=N/O	237
CN(CCCl)N=O	290
NC[C@H](CCl)N=O	312
NCC[C@H](Cl)N=O	316

**C7H6F3NO3 (±1 kJ/mol)**

isomer	ΔH relative to the lowest isomer listed (kJ/mol)
CC(=O)[C@H]1C(=O)NC(=O)[C@@H]1C(F)(F)F	0
CC(=O)[C@H]1C(=O)NC(=O)[C@H]1C(F)(F)F	26

**C5H12N2OS (±1.7 kJ/mol)**

isomer	ΔH relative to the lowest isomer listed (kJ/mol)
CSNC(=O)NC(C)C	0
CC(C)NC(=S)NCO	22

**C18H27NO4S (±1.4 kJ/mol)**

isomer	ΔH relative to the lowest isomer listed (kJ/mol)
COC(=O)C(C)(C)[C@H]1CCCCC[C@@H]1NS(=O)(=O)c1ccccc1	0
COC(=O)C(C)(C)[C@H]1CCCCC[C@H]1NS(=O)(=O)c1ccccc1	5

**C7H11NO2 (±1.9 kJ/mol)**

isomer	ΔH relative to the lowest isomer listed (kJ/mol)
C=C[C@H]1C[C@@H](CN)C(=O)O1	0
CC(=O)C[C@H]1N[C@@H]1C(C)=O	59
C=CCCC(=O)C(=O)CN	72
O=C(O)N1C[C@H]1C1CCC1	89
C#CCNC(=O)OCCC	96
C=C[C@H]1CCN(O)C(=O)C1	120
C=CC[N@]1C[C@H]1OC(C)=O	131
CN(C)C(=C=O)C[C@H]1CO1	255
COO[C@H]1CCC[C@@H]1C#N	268
C/C(=C\C1CCC1)[N+](=O)[O-]	339
C#CCC/C(COC)=N\O	343
O=[N+]([O-])C/C=C/C1CCC1	353

**C8H15N3OS (±1 kJ/mol)**

isomer	ΔH relative to the lowest isomer listed (kJ/mol)
CC(=O)[C@H]1NC[C@@H]2NCNC[C@H]2S1	0
CC(=O)[C@H]1NC[C@H]2NCNC[C@@H]2S1	10
CC(=O)[C@H]1NC[C@@H]2NCNC[C@@H]2S1	22
CC(=O)[C@H]1NC[C@H]2NCNC[C@H]2S1	31